Calculated conformers (gas phase, atoms numbered as in the SMILES, hydrogens last, ±0.4 kJ/mol):

**C#CC(=O)n1cnc(C(=C)SC)n1**

conformer,shape,energy above the lowest (kJ/mol)
1,C2-C3-N5-C6 -180°; N7-C8-C9-C10 -8°; C8-C9-S11-C12 -58°,0.00
2,C2-C3-N5-C6 179°; N7-C8-C9-C10 157°; C8-C9-S11-C12 -52°,6.19
3,C2-C3-N5-C6 -2°; N7-C8-C9-C10 6°; C8-C9-S11-C12 56°,9.12
4,C2-C3-N5-C6 0°; N7-C8-C9-C10 157°; C8-C9-S11-C12 -52°,15.13

**C#Cc1cccc(S(=O)(=O)NCOC)c1**

conformer,shape,energy above the lowest (kJ/mol)
1,C6-C7-S8-O9 -22°; C7-S8-N11-C12 77°; S8-N11-C12-O13 -68°; N11-C12-O13-C14 -64°,0.00
2,C6-C7-S8-O9 -23°; C7-S8-N11-C12 75°; S8-N11-C12-O13 123°; N11-C12-O13-C14 -70°,3.20
3,C6-C7-S8-O9 -22°; C7-S8-N11-C12 -74°; S8-N11-C12-O13 -123°; N11-C12-O13-C14 69°,3.31
4,C6-C7-S8-O9 -165°; C7-S8-N11-C12 89°; S8-N11-C12-O13 -123°; N11-C12-O13-C14 70°,3.90

**C=CCP(C)C**

conformer,shape,energy above the lowest (kJ/mol)
1,C1-C2-C3-P4 112°; C2-C3-P4-C5 -176°,0.00
2,C1-C2-C3-P4 105°; C2-C3-P4-C5 48°,1.39
3,C1-C2-C3-P4 111°; C2-C3-P4-C5 170°,4.03

**C[C@@](/C=N/O)(c1nc(S)n[nH]1)S(N)(=O)=O**

conformer,shape,energy above the lowest (kJ/mol)
1,C1-C2-C3-N4 127°; C3-N4-O5-H20 179°; C1-C2-C6-N7 -12°; N7-C8-S9-H21 180°; C1-C2-S12-N13 -62°; hydrogen bond N11-H···O14 2.25 Å,0.00
2,C1-C2-C3-N4 -136°; C3-N4-O5-H20 -177°; C1-C2-C6-N7 -102°; N7-C8-S9-H21 -180°; C1-C2-S12-N13 178°; hydrogen bond N11-H···O14 2.11 Å; hydrogen bond N13-H···N4 2.20 Å,0.45
3,C1-C2-C3-N4 -11°; C3-N4-O5-H20 -179°; C1-C2-C6-N7 -106°; N7-C8-S9-H21 -180°; C1-C2-S12-N13 179°; hydrogen bond N11-H···O15 2.17 Å,0.49
4,C1-C2-C3-N4 126°; C3-N4-O5-H20 180°; C1-C2-C6-N7 -12°; N7-C8-S9-H21 0°; C1-C2-S12-N13 -62°; hydrogen bond N11-H···O14 2.25 Å,0.64
5,C1-C2-C3-N4 -11°; C3-N4-O5-H20 -179°; C1-C2-C6-N7 -106°; N7-C8-S9-H21 1°; C1-C2-S12-N13 179°; hydrogen bond N11-H···O14 2.16 Å,0.78